Enthalpies of isomers, calculated (isolated molecules, 298.15 K, ±0.011 eV)

C13H14ClNO2:

isomer	ΔH relative to the lowest isomer listed (eV)
C=C[C@@H](OC/C=C/c1ccc(Cl)cc1)C(N)=O	0.000
C=C[C@@H](OC/C=C\c1ccc(Cl)cc1)C(N)=O	0.082

C12H22N2S2:

isomer	ΔH relative to the lowest isomer listed (eV)
C1CC[C@@H]2CCNCS[C@]23CCS[C@H]3NC1	0.281
C1CC[C@@H]2CCNCS[C@]23CCS[C@@H]3NC1	0.116
C1CC[C@@H]2CCNCS[C@@]23CCS[C@@H]3NC1	0.096
C1CC[C@@H]2CCNCS[C@@]23CCS[C@H]3NC1	0.000

C13H16:

isomer	ΔH relative to the lowest isomer listed (eV)
C=Cc1cccc(/C=C/CCC)c1	0.000
C=Cc1cccc(/C=C\CCC)c1	0.061